## Calculated effects of one substituent (gas phase, 298.15 K, machine-learned potential, ±0.02 eV)

### Bond dissociation enthalpy

| substituent | molecule | product | bond dissociation enthalpy (eV) |
| --- | --- | --- | --- |
| tert-butyl | COC(=O)c1cccc(C(C)(C)C)c1 | COC(=O)c1[c]c(C(C)(C)C)ccc1 + [H] | 4.872 |
| cyclopropyl | COC(=O)c1cccc(C2CC2)c1 | COC(=O)c1[c]c(C2CC2)ccc1 + [H] | 4.907 |
| phenyl | COC(=O)c1cccc(-c2ccccc2)c1 | COC(=O)c1[c]c(-c2ccccc2)ccc1 + [H] | 4.922 |
| aminomethyl | COC(=O)c1cccc(CN)c1 | COC(=O)c1[c]c(CN)ccc1 + [H] | 4.927 |
| mercapto | COC(=O)c1cccc(S)c1 | COC(=O)c1[c]c(S)ccc1 + [H] | 4.938 |
| vinyl | C=Cc1cccc(C(=O)OC)c1 | C=Cc1[c]c(C(=O)OC)ccc1 + [H] | 4.944 |
| acetamido | COC(=O)c1cccc(NC(C)=O)c1 | COC(=O)c1[c]c(NC(C)=O)ccc1 + [H] | 4.958 |
| hydroxy | COC(=O)c1cccc(O)c1 | COC(=O)c1[c]c(O)ccc1 + [H] | 4.970 |
| acetoxy | COC(=O)c1cccc(OC(C)=O)c1 | COC(=O)c1[c]c(OC(C)=O)ccc1 + [H] | 4.983 |
| methylsulfonyl | COC(=O)c1cccc(S(C)(=O)=O)c1 | COC(=O)c1[c]c(S(C)(=O)=O)ccc1 + [H] | 5.000 |
| chloro | COC(=O)c1cccc(Cl)c1 | COC(=O)c1[c]c(Cl)ccc1 + [H] | 5.007 |
| nitro | COC(=O)c1cccc([N+](=O)[O-])c1 | COC(=O)c1[c]c([N+](=O)[O-])ccc1 + [H] | 5.058 |

| substituent | molecule | product | bond dissociation enthalpy (eV) |
| --- | --- | --- | --- |
| tert-butyl | COc1ccc(C(C)(C)C)nn1 | COc1[c]cc(C(C)(C)C)nn1 + [H] | 4.871 |
| dimethylamino | COc1ccc(N(C)C)nn1 | COc1[c]cc(N(C)C)nn1 + [H] | 4.874 |
| ethyl | CCc1ccc(OC)nn1 | CCc1c[c]c(OC)nn1 + [H] | 4.878 |
| methyl | COc1ccc(C)nn1 | COc1[c]cc(C)nn1 + [H] | 4.879 |
| cyclopropyl | COc1ccc(C2CC2)nn1 | COc1[c]cc(C2CC2)nn1 + [H] | 4.882 |
| H | COc1cccnn1 | COc1[c]ccnn1 + [H] | 4.887 |
| amino | COc1ccc(N)nn1 | COc1[c]cc(N)nn1 + [H] | 4.891 |
| mercapto | COc1ccc(S)nn1 | COc1[c]cc(S)nn1 + [H] | 4.903 |
| methoxycarbonyl | COC(=O)c1ccc(OC)nn1 | COC(=O)c1c[c]c(OC)nn1 + [H] | 4.910 |
| acetamido | COc1ccc(NC(C)=O)nn1 | COc1[c]cc(NC(C)=O)nn1 + [H] | 4.916 |
| hydroxy | COc1ccc(O)nn1 | COc1[c]cc(O)nn1 + [H] | 4.917 |
| methylsulfonyl | COc1ccc(S(C)(=O)=O)nn1 | COc1[c]cc(S(C)(=O)=O)nn1 + [H] | 4.931 |

### Deprotonation enthalpy

| substituent | molecule | product | deprotonation enthalpy (eV) |
| --- | --- | --- | --- |
| formyl | COc1cccc(NC(=O)CC=O)c1 | COc1cccc(NC(=O)[CH-]C=O)c1 | 14.255 |
| acetyl | COc1cccc(NC(=O)CC(C)=O)c1 | COc1cccc(NC(=O)[CH-]C(C)=O)c1 | 14.393 |
| carboxy | COc1cccc(NC(=O)CC(=O)O)c1 | COc1cccc(NC(=O)[CH-]C(=O)O)c1 | 14.452 |
| methoxycarbonyl | COC(=O)CC(=O)Nc1cccc(OC)c1 | COC(=O)[CH-]C(=O)Nc1cccc(OC)c1 | 14.584 |
| trifluoromethyl | COc1cccc(NC(=O)CC(F)(F)F)c1 | COc1cccc(NC(=O)[CH-]C(F)(F)F)c1 | 15.052 |
| ethynyl | C#CCC(=O)Nc1cccc(OC)c1 | C#C[CH-]C(=O)Nc1cccc(OC)c1 | 15.057 |
| bromo | COc1cccc(NC(=O)CBr)c1 | COc1cccc(NC(=O)[CH-]Br)c1 | 15.462 |
| hydroxy | COc1cccc(NC(=O)CO)c1 | COc1cccc(NC(=O)[CH-]O)c1 | 15.788 |
| cyclopropyl | COc1cccc(NC(=O)CC2CC2)c1 | COc1cccc(NC(=O)[CH-]C2CC2)c1 | 15.800 |
| ethyl | CCCC(=O)Nc1cccc(OC)c1 | CC[CH-]C(=O)Nc1cccc(OC)c1 | 15.832 |
| dimethylamino | COc1cccc(NC(=O)CN(C)C)c1 | COc1cccc(NC(=O)[CH-]N(C)C)c1 | 15.847 |
| amino | COc1cccc(NC(=O)CN)c1 | COc1cccc(NC(=O)[CH-]N)c1 | 15.927 |